## Tautomers, computed (gas phase, 298.15 K, ±0.016 eV)

tautomer A	tautomer B	ΔH (A to B) (eV)	ΔG (A to B) (eV)
O=C(O)NCCO	OCCN=C(O)O	0.790	0.811
O=C(O)NCCl	OC(O)=NCCl	0.816	0.833
O=C(O)NCO	OCN=C(O)O	0.835	0.856
O=C(O)NCl	OC(O)=NCl	0.347	0.363
O=C(O)Nc1ccco1	OC(O)=Nc1ccco1	0.576	0.602
O=C(O)Nc1ccco1	O=C(O)N=C1CC=CO1	0.432	0.451
O=C(O)Nc1cccs1	OC(O)=Nc1cccs1	0.683	0.697
O=C(O)Nc1cccs1	O=C(O)N=C1CC=CS1	0.685	0.692